Vibrations of CC(C)(C)c1ccccc1CO, C11H16O (computed, gas phase, harmonic)

Frequencies (harmonic, cm-1): 54, 96, 122, 168, 195, 203, 256, 278, 288, 318, 334, 362, 365, 380, 412, 479, 524, 550, 567, 614, 692, 772, 775, 820, 869, 891, 946, 950, 961, 970, 976, 1002, 1043, 1044, 1053, 1079, 1113, 1157, 1184, 1206, 1227, 1238, 1243, 1293, 1315, 1326, 1360, 1400, 1402, 1425, 1432, 1480, 1489, 1495, 1500, 1510, 1517, 1527, 1534, 1547, 1619, 1650, 3032, 3034, 3038, 3080, 3099, 3104, 3112, 3117, 3123, 3142, 3149, 3173, 3186, 3204, 3228, 3832
Zero-point energy: 154.7 kcal/mol
Entropy at 298.15 K (vibrations below 60 cm^-1 counted as 60): 446.5 J/(mol K)
Rotational constants (GHz): 1.144, 0.896, 0.589